## Vibrations (calculated, gas phase, harmonic)

### C#CCOC(=O)[C@H](N)N(C)C, C7H12N2O2

Harmonic vibrations (cm^-1): 22, 56, 84, 118, 121, 208, 231, 251, 254, 279, 313, 326, 337, 348, 386, 422, 512, 558, 647, 687, 711, 776, 814, 909, 915, 993, 1019, 1031, 1042, 1073, 1125, 1148, 1190, 1209, 1228, 1266, 1278, 1308, 1393, 1407, 1436, 1448, 1474, 1489, 1500, 1503, 1509, 1524, 1644, 1790, 2191, 2962, 2979, 3073, 3078, 3080, 3085, 3118, 3124, 3135, 3464, 3516, 3612
Zero-point energy: 119.7 kcal/mol
Entropy at 298.15 K (vibrations below 60 cm^-1 counted as 60): 460.6 J/(mol K)
Rotational constants (GHz): 1.858, 0.649, 0.561

### C=C[C@H](N)C(=O)OC, C5H9NO2

Harmonic vibrations (cm^-1): 46, 90, 141, 156, 200, 208, 294, 320, 349, 414, 568, 621, 669, 795, 880, 917, 955, 970, 1024, 1039, 1055, 1154, 1186, 1213, 1229, 1268, 1318, 1327, 1410, 1447, 1478, 1497, 1509, 1667, 1693, 1799, 3043, 3067, 3150, 3159, 3182, 3183, 3255, 3503, 3584
Zero-point energy: 88.7 kcal/mol
Entropy at 298.15 K (vibrations below 60 cm^-1 counted as 60): 392.1 J/(mol K)
Rotational constants (GHz): 3.709, 1.352, 1.109

### C=C[C@H](N)C(=O)OCBr, C5H8BrNO2

Harmonic vibrations (cm^-1): 35, 53, 76, 98, 186, 210, 273, 319, 358, 378, 466, 564, 613, 632, 662, 779, 834, 900, 947, 963, 981, 1026, 1040, 1068, 1167, 1209, 1228, 1290, 1322, 1337, 1355, 1394, 1441, 1479, 1638, 1694, 1820, 2950, 3133, 3160, 3187, 3223, 3258, 3525, 3619
Zero-point energy: 82.8 kcal/mol
Entropy at 298.15 K (vibrations below 60 cm^-1 counted as 60): 426.6 J/(mol K)
Rotational constants (GHz): 3.005, 0.463, 0.432

### C=C[C@H](N)C(=O)OCC(=O)OC, C7H11NO4

Harmonic vibrations (cm^-1): 26, 42, 45, 96, 108, 145, 160, 182, 212, 228, 277, 312, 351, 360, 365, 500, 567, 584, 624, 667, 716, 802, 873, 913, 918, 956, 970, 1020, 1026, 1052, 1060, 1098, 1157, 1186, 1201, 1222, 1262, 1267, 1298, 1319, 1326, 1412, 1420, 1447, 1470, 1482, 1498, 1509, 1667, 1694, 1805, 1825, 3048, 3069, 3093, 3153, 3153, 3159, 3182, 3186, 3255, 3504, 3586
Zero-point energy: 116.0 kcal/mol
Entropy at 298.15 K (vibrations below 60 cm^-1 counted as 60): 479.9 J/(mol K)
Rotational constants (GHz): 2.716, 0.417, 0.392

### C=C[C@H](N)C(=O)OCC(N)=O, C6H10N2O3

Harmonic vibrations (cm^-1): 38, 51, 66, 84, 92, 190, 230, 299, 313, 332, 346, 370, 438, 502, 510, 531, 564, 655, 704, 727, 803, 849, 873, 900, 954, 977, 1017, 1049, 1056, 1096, 1109, 1136, 1221, 1275, 1296, 1304, 1321, 1376, 1404, 1407, 1463, 1472, 1640, 1652, 1689, 1771, 1823, 3108, 3108, 3147, 3156, 3172, 3243, 3493, 3543, 3580, 3704
Zero-point energy: 106.1 kcal/mol
Entropy at 298.15 K (vibrations below 60 cm^-1 counted as 60): 452.4 J/(mol K)
Rotational constants (GHz): 2.613, 0.586, 0.540

### C=C[C@H](N)C(=O)OCCO, C6H11NO3

Harmonic vibrations (cm^-1): 33, 49, 93, 132, 146, 177, 219, 292, 299, 326, 366, 382, 393, 538, 576, 624, 678, 786, 864, 886, 915, 917, 957, 976, 1025, 1053, 1066, 1115, 1141, 1155, 1215, 1264, 1270, 1305, 1320, 1326, 1375, 1409, 1423, 1447, 1462, 1492, 1518, 1667, 1694, 1780, 3007, 3050, 3075, 3089, 3140, 3159, 3180, 3256, 3504, 3587, 3789
Zero-point energy: 110.1 kcal/mol
Entropy at 298.15 K (vibrations below 60 cm^-1 counted as 60): 435.1 J/(mol K)
Rotational constants (GHz): 2.954, 0.716, 0.631